Relaxed molecules, computed positions (bohr). Atoms in no particular order

26
C9H13NO2S
H -4.347 7.729 -0.997
O 4.158 -5.257 0.705
N -4.670 6.230 -2.120
C 0.277 -2.875 0.889
H -1.022 1.135 3.801
H -4.480 6.682 -3.957
H 5.715 -3.035 4.678
O -0.828 -5.093 -0.194
H 2.970 -2.802 -2.087
H -3.460 2.394 -5.111
H -1.406 -1.570 -3.796
C -2.918 2.123 -3.157
H 6.526 -1.000 0.169
C -3.404 4.035 -1.399
H 3.858 0.989 0.384
H 2.941 -6.563 0.360
C -1.060 -0.499 0.098
H 0.275 -3.020 2.948
C 4.643 -0.819 0.971
C -2.712 3.646 1.117
H -3.093 5.099 2.505
C 3.009 -2.954 -0.016
S 4.888 -0.664 4.387
C -1.756 -0.104 -2.415
H -2.541 -5.210 0.388
C -1.559 1.403 1.846

Bonds of each atom but hydrogen, with their lengths:
O2: H16 1.818, C22 2.673
N3: H1 1.901, H6 1.901, C14 2.635
C4: O8 2.704, C17 2.839, H18 2.064, C22 2.879
O8: C4 2.704, H25 1.813
C12: H10 2.046, C14 2.642, C24 2.619
C14: N3 2.635, C12 2.642, C20 2.638
C17: C4 2.839, C24 2.637, C26 2.631
C19: H13 2.055, H15 2.057, C22 2.864, S23 3.428
C20: C14 2.638, H21 2.045, C26 2.625
C22: O2 2.673, C4 2.879, H9 2.077, C19 2.864
S23: H7 2.528, C19 3.428
C24: H11 2.044, C12 2.619, C17 2.637
C26: H5 2.045, C17 2.631, C20 2.625

Aromatic bonds: C12:C14, C12:C24, C14:C20, C17:C24, C17:C26, C20:C26

SMILES: Nc1ccc([C@@H](O)[C@H](O)CS)cc1

Atoms in the order of the SMILES: N3, C14, C20, C26, C17, C4, O8, C22, O2, C19, S23, C24, C12

27
C12H14O
H 3.041 -4.272 1.380
C 2.754 1.984 -2.319
H -3.146 -1.799 -0.120
H 1.724 -1.291 5.400
H -2.338 -0.230 6.583
H 4.607 1.748 -6.962
O -6.589 -0.055 -0.833
C 5.328 0.150 -5.886
C 2.952 -2.510 0.346
C 4.022 -0.066 -3.375
H -6.182 1.837 6.166
H 2.686 3.756 -3.339
H -3.110 1.430 -0.836
C -4.105 0.555 3.017
H 0.640 3.418 0.832
H 5.064 -1.555 -7.008
H -7.543 -1.319 0.048
C 0.469 -0.668 3.903
C 4.102 -2.318 -2.002
C -1.916 -0.115 4.581
C -4.128 -0.012 0.215
H 7.355 0.424 -5.637
C 1.642 -0.465 1.384
H -7.829 2.003 3.077
C 1.588 1.796 0.028
H 5.077 -3.936 -2.785
C -6.163 1.513 4.148

Bonds of each atom but hydrogen, with their lengths:
C2: C10 2.632, H12 2.046, C25 2.627
O7: H17 1.812, C21 2.675
C8: H6 2.057, C10 2.839, H16 2.058, H22 2.061
C9: H1 2.045, C19 2.622, C23 2.641
C10: C2 2.632, C8 2.839, C19 2.639
C14: C20 2.772, C21 2.859, C27 2.536
C18: H4 2.050, C20 2.540, C23 2.786
C19: C9 2.622, C10 2.639, H26 2.045
C20: H5 2.049, C14 2.772, C18 2.540
C21: H3 2.066, O7 2.675, H13 2.054, C14 2.859
C23: C9 2.641, C18 2.786, C25 2.637
C25: C2 2.627, H15 2.044, C23 2.637
C27: H11 2.044, C14 2.536, H24 2.040

Double bonds: C14=C27, C18=C20
Aromatic bonds: C2:C10, C2:C25, C9:C19, C9:C23, C10:C19, C23:C25

SMILES: C=C(/C=C\c1ccc(C)cc1)CO

Atoms in the order of the SMILES: C27, C14, C20, C18, C23, C25, C2, C10, C8, C19, C9, C21, O7